# Calculated geometry (isolated molecules, Å, at the energy minimum)

## CP(C)c1cnncn1, C5H8N3P

17
C5H8N3P
C 1.381 -0.710 -1.496
N -0.432 0.696 -0.972
H 2.118 -1.448 -1.210
H 1.440 1.313 1.882
C -0.345 1.047 -2.258
H -1.558 -2.090 0.758
C 0.456 -0.212 -0.573
C -1.330 -1.184 1.317
C 0.462 0.848 1.992
H -1.564 -1.363 2.366
N 0.521 0.591 -3.160
H -1.937 -0.361 0.942
H -1.050 1.782 -2.621
P 0.460 -0.799 1.181
H -0.302 1.496 1.563
N 1.411 -0.315 -2.765
H 0.269 0.708 3.055

Rotational constants (GHz): 3.071, 0.912, 0.858

## CP(C)c1cnoc1CO[C@@H](F)c1cnc(Cl)nc1C(C)(C)C, C15H20ClFN3O2P

43
C15H20ClFN3O2P
H 1.221 -3.478 1.357
O 0.948 1.848 -0.139
P 2.836 -1.622 1.581
C -3.466 3.307 0.772
H -4.173 0.774 -1.767
H 4.339 -3.346 2.360
C 4.085 -2.953 1.376
H 0.491 -2.031 2.080
H 0.225 0.324 1.034
C -1.320 -0.750 -0.604
N -2.593 3.767 1.650
F 0.827 1.860 2.109
Cl -4.969 4.153 0.685
O 1.929 -0.239 -2.044
C 2.242 -0.100 -0.744
C -2.134 0.464 -1.059
H -4.042 -0.405 -0.468
H -1.602 -1.073 0.400
H -2.129 1.868 -2.713
H -3.494 -0.828 -2.095
C -1.522 1.042 -2.343
C 2.431 -1.317 -0.160
C 0.217 1.409 0.946
H -0.250 -0.572 -0.639
H -1.519 -1.575 -1.287
C 2.199 -2.215 -1.248
H 2.750 1.308 0.755
H 4.989 -2.539 0.932
C 2.266 1.292 -0.220
H 2.240 -3.292 -1.257
H -0.507 1.397 -2.173
C -2.187 1.594 -0.031
N -3.338 2.282 -0.046
H 3.723 -3.772 0.755
H 2.805 1.939 -0.906
C -1.166 2.002 0.849
H -0.701 3.442 2.370
C 1.386 -2.652 2.049
C -3.555 -0.021 -1.365
N 1.902 -1.596 -2.357
C -1.443 3.094 1.667
H 1.551 -3.054 3.048
H -1.491 0.265 -3.109

Rotational constants (GHz): 0.441, 0.121, 0.110

## CP(C)c1coc(S)c1, C6H9OPS

18
C6H9OPS
H 0.553 -0.386 -2.354
S 2.578 -0.851 3.292
C 1.398 -0.333 2.124
H 0.202 -2.037 -1.806
O 1.243 1.007 1.908
P -1.345 -0.464 -0.789
H -2.294 1.143 -2.314
H 1.880 -0.511 4.384
C -0.243 -1.093 -2.120
C -1.656 1.224 -1.435
H 0.525 -2.113 1.247
H -0.734 1.734 -1.715
C 0.330 1.130 0.908
H 0.079 2.138 0.633
H -0.837 -1.282 -3.014
H -2.187 1.816 -0.691
C -0.098 -0.084 0.466
C 0.606 -1.040 1.278

Rotational constants (GHz): 3.169, 0.566, 0.511

## CP(C)c1cocc1S(N)(=O)=O, C6H10NO3PS

22
C6H10NO3PS
H -2.572 1.560 1.044
C 1.121 0.320 -0.945
N -0.086 -1.344 -2.694
H -1.165 -2.063 2.356
H -0.180 -0.644 -3.416
H -0.907 -1.430 -2.106
O 2.347 -0.996 -2.753
H 0.071 -0.812 2.631
O 1.514 2.396 -0.274
H 0.326 -2.077 1.402
C -2.150 0.761 1.652
S 1.283 -1.173 -1.825
H -2.971 0.227 2.127
P -1.233 -0.420 0.592
C 0.441 1.919 0.420
C -0.412 -1.435 1.879
C 1.916 1.405 -1.101
H -0.004 2.609 1.112
H 2.766 1.597 -1.729
H -1.519 1.191 2.431
C 0.142 0.641 0.067
O 1.272 -2.231 -0.869

Rotational constants (GHz): 1.064, 0.626, 0.463